# Conformers (calculated, isolated molecules, atoms numbered as in the SMILES, hydrogens last, machine-learned potential, ±0.1 kcal/mol)

## C#CC[C@@H]1C[C@H]1CCO

conformer: shape | relative energy (kcal/mol)
1: C2-C3-C4-C5 150°; C5-C6-C7-C8 156°; C6-C7-C8-O9 -65°; C7-C8-O9-H21 68° | 0.00
2: C2-C3-C4-C5 153°; C5-C6-C7-C8 -86°; C6-C7-C8-O9 64°; C7-C8-O9-H21 -53° | 2.25
3: C2-C3-C4-C5 156°; C5-C6-C7-C8 154°; C6-C7-C8-O9 65°; C7-C8-O9-H21 -169° | 2.33
4: C2-C3-C4-C5 35°; C5-C6-C7-C8 -79°; C6-C7-C8-O9 -62°; C7-C8-O9-H21 67° | 2.47
5: C2-C3-C4-C5 36°; C5-C6-C7-C8 -83°; C6-C7-C8-O9 -179°; C7-C8-O9-H21 -180° | 2.73

## CN(C)C/C=C\c1cccc(C(N)=O)c1

1: C1-N2-C4-C5 178°; N2-C4-C5-C6 91°; C5-C6-C7-C8 148°; C10-C11-C12-N13 -176°; C11-C12-N13-H29 -6° | 0.00
2: C1-N2-C4-C5 -170°; N2-C4-C5-C6 -141°; C5-C6-C7-C8 -38°; C10-C11-C12-N13 20°; C11-C12-N13-H29 172° | 2.15
3: C1-N2-C4-C5 -69°; N2-C4-C5-C6 142°; C5-C6-C7-C8 38°; C10-C11-C12-N13 161°; C11-C12-N13-H29 -22° | 2.20
4: C1-N2-C4-C5 -70°; N2-C4-C5-C6 130°; C5-C6-C7-C8 131°; C10-C11-C12-N13 162°; C11-C12-N13-H29 -22° | 2.58
5: C1-N2-C4-C5 -69°; N2-C4-C5-C6 131°; C5-C6-C7-C8 -49°; C10-C11-C12-N13 21°; C11-C12-N13-H29 22° | 2.99

## C#CCCCC=O

1: C2-C3-C4-C5 -60°; C3-C4-C5-C6 -71°; C4-C5-C6-O7 -4° | 0.00
2: C2-C3-C4-C5 61°; C3-C4-C5-C6 180°; C4-C5-C6-O7 0° | 0.49
3: C2-C3-C4-C5 -177°; C3-C4-C5-C6 -70°; C4-C5-C6-O7 -4° | 1.00
4: C2-C3-C4-C5 179°; C3-C4-C5-C6 180°; C4-C5-C6-O7 0° | 1.28
5: C2-C3-C4-C5 -62°; C3-C4-C5-C6 176°; C4-C5-C6-O7 118° | 1.41

## COC(=O)CC#CCF

1: C1-O2-C3-O4 0°; O2-C3-C5-C6 177° | 0.00
2: C1-O2-C3-O4 0°; O2-C3-C5-C6 -179° | 0.05
3: C1-O2-C3-O4 1°; O2-C3-C5-C6 52° | 0.39
4: C1-O2-C3-O4 -1°; O2-C3-C5-C6 -55° | 0.51
5: C1-O2-C3-O4 -176°; O2-C3-C5-C6 73° | 7.05

## C=C[C@@H](S)O/C=C\Br

1: C1-C2-C3-S4 -122°; C2-C3-S4-H13 52°; C2-C3-O5-C6 170°; C3-O5-C6-C7 -168° | 0.00
2: C1-C2-C3-S4 111°; C2-C3-S4-H13 54°; C2-C3-O5-C6 171°; C3-O5-C6-C7 -169° | 1.30
3: C1-C2-C3-S4 14°; C2-C3-S4-H13 56°; C2-C3-O5-C6 166°; C3-O5-C6-C7 167° | 1.37
4: C1-C2-C3-S4 15°; C2-C3-S4-H13 -171°; C2-C3-O5-C6 -60°; C3-O5-C6-C7 173° | 1.42
5: C1-C2-C3-S4 -132°; C2-C3-S4-H13 35°; C2-C3-O5-C6 -75°; C3-O5-C6-C7 155° | 1.52

## NN1CCN(Br)CC1

1: H9-N1-N2-C3 -39°; N1 on N2 equatorial; Br6 on N5 equatorial | 0.00
2: H9-N1-N2-C3 -162°; N1 on N2 equatorial; Br6 on N5 axial | 1.19
3: H9-N1-N2-C3 68°; N1 on N2 equatorial; Br6 on N5 equatorial | 2.46
4: H9-N1-N2-C3 -67°; N1 on N2 equatorial; Br6 on N5 axial | 3.75
5: H9-N1-N2-C3 -32°; N1 on N2 axial; Br6 on N5 axial | 4.49